## Computed enthalpies of isomers (isolated molecules, 298.15 K)

### C15H23BrF3NO2 (±1.3 kJ/mol)

isomer,ΔH relative to the lowest isomer listed (kJ/mol)
CNC(C)(C)[C@H]1C[C@@]1(Br)[C@H](C)COC(=O)C1(C(F)(F)F)CC1,0
CNC(C)(C)[C@H]1C[C@]1(Br)[C@H](C)COC(=O)C1(C(F)(F)F)CC1,2
CNC(C)(C)[C@H]1C[C@]1(Br)[C@@H](C)COC(=O)C1(C(F)(F)F)CC1,3
CNC(C)(C)[C@H]1C[C@@]1(Br)[C@@H](C)COC(=O)C1(C(F)(F)F)CC1,8

### C5H4ClN (±1.4 kJ/mol)

isomer,ΔH relative to the lowest isomer listed (kJ/mol)
N#CCC=C=CCl,0
N#CCCC#CCl,17
N#CCC1=C[C@H]1Cl,50

### C4H7NOS2 (±1.5 kJ/mol)

isomer,ΔH relative to the lowest isomer listed (kJ/mol)
NC(=O)[C@H]1CSCS1,0
CC(=O)NC(=S)CS,33
CS/C=N/C(=O)CS,91
CS[C@](O)(C#N)CS,107
CSC[C@](O)(S)C#N,115

### C7H11NO3 (±0.9 kJ/mol)

isomer,ΔH relative to the lowest isomer listed (kJ/mol)
CC(=O)C[C@H]1C(=O)N[C@@H]1CO,0
CC(=O)C[C@H]1C(=O)N[C@H]1CO,11

### C4H9NOSi (±1.4 kJ/mol)

isomer,ΔH relative to the lowest isomer listed (kJ/mol)
C=C[SiH2]CC(N)=O,0
N#C[SiH2]CCCO,16

### C4H9NO2 (±0.7 kJ/mol)

isomer,ΔH relative to the lowest isomer listed (kJ/mol)
CO/C=C(\O)CN,0
CO/C=C(/O)CN,9